Computed enthalpies of homolysis (gas phase, 298.15 K, from a machine-learned potential, ±2 kJ/mol)

CSC1CCN(C(=O)O)CC1:

bond: radicals formed | enthalpy of homolysis (kJ/mol)
C-S: C[S] + O=C(O)N1CC[CH]CC1 | 302.6
C-S: methyl radical, [CH3] + O=C(O)N1CCC([S])CC1 | 309.2
C-H: CS[C]1CCN(C(=O)O)CC1 + hydrogen atom, [H] | 386.7
C-H: [CH2]SC1CCN(C(=O)O)CC1 + hydrogen atom, [H] | 391.4
C-H: CSC1C[CH]N(C(=O)O)CC1 + hydrogen atom, [H] | 391.8
C-N: CSC1CC[N]CC1 + O=[C]O | 408.4
C-H: CSC1[CH]CN(C(=O)O)CC1 + hydrogen atom, [H] | 416.3
C-O: CSC1CCN([C]=O)CC1 + hydroxyl radical, [OH] | 450.7
O-H: CSC1CCN(C([O])=O)CC1 + hydrogen atom, [H] | 451.7

CSC1CCN(C(C)(C)C)CC1:

C-S: C[S] + CC(C)(C)N1CC[CH]CC1 | 301.8
C-S: methyl radical, [CH3] + CC(C)(C)N1CCC([S])CC1 | 303.7
C-N: CSC1CC[N]CC1 + tert-butyl radical, C[C](C)C | 314.8
C-C: CSC1CCN([C](C)C)CC1 + methyl radical, [CH3] | 343.0
C-H: CSC1C[CH]N(C(C)(C)C)CC1 + hydrogen atom, [H] | 377.7
C-H: CS[C]1CCN(C(C)(C)C)CC1 + hydrogen atom, [H] | 384.4
C-H: [CH2]SC1CCN(C(C)(C)C)CC1 + hydrogen atom, [H] | 389.3
C-H: CSC1[CH]CN(C(C)(C)C)CC1 + hydrogen atom, [H] | 412.7
C-H: [CH2]C(C)(C)N1CCC(SC)CC1 + hydrogen atom, [H] | 419.6

CSC1CCN(C(C)=O)CC1:

C-S: C[S] + CC(=O)N1CC[CH]CC1 | 302.7
C-S: methyl radical, [CH3] + CC(=O)N1CCC([S])CC1 | 309.2
C-C: CSC1CCN([C]=O)CC1 + methyl radical, [CH3] | 359.9
C-N: CSC1CC[N]CC1 + acetyl radical, C[C]=O | 382.7
C-H: CSC1C[CH]N(C(C)=O)CC1 + hydrogen atom, [H] | 385.7
C-H: CS[C]1CCN(C(C)=O)CC1 + hydrogen atom, [H] | 386.2
C-H: [CH2]SC1CCN(C(C)=O)CC1 + hydrogen atom, [H] | 391.2
C-H: [CH2]C(=O)N1CCC(SC)CC1 + hydrogen atom, [H] | 414.7
C-H: CSC1[CH]CN(C(C)=O)CC1 + hydrogen atom, [H] | 421.5

CSC1CCN(C(N)=O)CC1:

C-S: C[S] + NC(=O)N1CC[CH]CC1 | 301.1
C-S: methyl radical, [CH3] + NC(=O)N1CCC([S])CC1 | 307.7
C-N: CSC1CC[N]CC1 + N[C]=O | 373.8
C-H: CSC1C[CH]N(C(N)=O)CC1 + hydrogen atom, [H] | 382.6
C-H: CS[C]1CCN(C(N)=O)CC1 + hydrogen atom, [H] | 386.6
C-H: [CH2]SC1CCN(C(N)=O)CC1 + hydrogen atom, [H] | 390.4
C-N: CSC1CCN([C]=O)CC1 + amino radical, [NH2] | 394.3
C-H: CSC1[CH]CN(C(N)=O)CC1 + hydrogen atom, [H] | 422.8
N-H: CSC1CCN(C([NH])=O)CC1 + hydrogen atom, [H] | 444.6

CSC1CCN(CO)CC1:

C-S: C[S] + OCN1CC[CH]CC1 | 304.3
C-S: methyl radical, [CH3] + OCN1CCC([S])CC1 | 308.3
C-N: CSC1CC[N]CC1 + [CH2]O | 346.1
C-O: [CH2]N1CCC(SC)CC1 + hydroxyl radical, [OH] | 378.1
C-H: CS[C]1CCN(CO)CC1 + hydrogen atom, [H] | 387.6
C-H: CSC1C[CH]N(CO)CC1 + hydrogen atom, [H] | 389.2
C-H: [CH2]SC1CCN(CO)CC1 + hydrogen atom, [H] | 390.7
C-H: CSC1CCN([CH]O)CC1 + hydrogen atom, [H] | 393.0
C-H: CSC1[CH]CN(CO)CC1 + hydrogen atom, [H] | 420.9
O-H: CSC1CCN(C[O])CC1 + hydrogen atom, [H] | 438.6

CSC1CCN(Cc2ccccc2)CC1:

C-N: CSC1CC[N]CC1 + benzyl radical, [CH2]c1ccccc1 | 293.6
C-S: C[S] + [CH]1CCN(Cc2ccccc2)CC1 | 304.9
C-S: methyl radical, [CH3] + [S]C1CCN(Cc2ccccc2)CC1 | 308.1
C-H: CSC1CCN([CH]c2ccccc2)CC1 + hydrogen atom, [H] | 353.8
C-H: CSC1C[CH]N(Cc2ccccc2)CC1 + hydrogen atom, [H] | 385.4
C-H: CS[C]1CCN(Cc2ccccc2)CC1 + hydrogen atom, [H] | 387.8
C-H: [CH2]SC1CCN(Cc2ccccc2)CC1 + hydrogen atom, [H] | 390.4
C-C: [CH2]N1CCC(SC)CC1 + phenyl radical, [c]1ccccc1 | 399.6
C-H: CSC1[CH]CN(Cc2ccccc2)CC1 + hydrogen atom, [H] | 421.0
C-H: CSC1CCN(Cc2c[c]ccc2)CC1 + hydrogen atom, [H] | 470.3
C-H: CSC1CCN(Cc2[c]cccc2)CC1 + hydrogen atom, [H] | 471.3
C-H: CSC1CCN(Cc2cc[c]cc2)CC1 + hydrogen atom, [H] | 471.9

CSC1CCN(N(C)C)CC1:

N-N: CSC1CC[N]CC1 + C[N]C | 242.4
C-N: C[N]N1CCC(SC)CC1 + methyl radical, [CH3] | 267.4
C-S: C[S] + CN(C)N1CC[CH]CC1 | 304.6
C-S: methyl radical, [CH3] + CN(C)N1CCC([S])CC1 | 307.9
C-H: CSC1C[CH]N(N(C)C)CC1 + hydrogen atom, [H] | 385.1
C-H: CS[C]1CCN(N(C)C)CC1 + hydrogen atom, [H] | 387.4
C-H: [CH2]N(C)N1CCC(SC)CC1 + hydrogen atom, [H] | 387.8
C-H: [CH2]SC1CCN(N(C)C)CC1 + hydrogen atom, [H] | 390.4
C-H: CSC1[CH]CN(N(C)C)CC1 + hydrogen atom, [H] | 415.5

CSC1CCN(N)CC1:

N-N: CSC1CC[N]CC1 + amino radical, [NH2] | 269.7
C-S: C[S] + NN1CC[CH]CC1 | 304.3
C-S: methyl radical, [CH3] + NN1CCC([S])CC1 | 308.0
N-H: CSC1CCN([NH])CC1 + hydrogen atom, [H] | 341.3
C-H: CS[C]1CCN(N)CC1 + hydrogen atom, [H] | 387.4
C-H: CSC1C[CH]N(N)CC1 + hydrogen atom, [H] | 387.9
C-H: [CH2]SC1CCN(N)CC1 + hydrogen atom, [H] | 390.9
C-H: CSC1[CH]CN(N)CC1 + hydrogen atom, [H] | 422.2